Bond strengths of NCCCc1ccc(Cl)cc1, calculated (gas phase, 298.15 K, ±0.02 eV):

{"bond": "C-C", "radicals_formed": "[CH2]CN + [CH2]c1ccc(Cl)cc1", "bond_dissociation_enthalpy_ev": 3.384}
{"bond": "C-C", "radicals_formed": "[CH2]N + [CH2]Cc1ccc(Cl)cc1", "bond_dissociation_enthalpy_ev": 3.610}
{"bond": "C-N", "radicals_formed": "[NH2] (amino radical) + [CH2]CCc1ccc(Cl)cc1", "bond_dissociation_enthalpy_ev": 3.741}
{"bond": "C-H", "radicals_formed": "NCC[CH]c1ccc(Cl)cc1 + [H] (hydrogen atom)", "bond_dissociation_enthalpy_ev": 3.818}
{"bond": "C-H", "radicals_formed": "N[CH]CCc1ccc(Cl)cc1 + [H] (hydrogen atom)", "bond_dissociation_enthalpy_ev": 3.995}
{"bond": "C-Cl", "radicals_formed": "NCCCc1cc[c]cc1 + [Cl] (chlorine atom)", "bond_dissociation_enthalpy_ev": 4.220}
{"bond": "N-H", "radicals_formed": "[NH]CCCc1ccc(Cl)cc1 + [H] (hydrogen atom)", "bond_dissociation_enthalpy_ev": 4.313}
{"bond": "C-H", "radicals_formed": "NC[CH]Cc1ccc(Cl)cc1 + [H] (hydrogen atom)", "bond_dissociation_enthalpy_ev": 4.314}
{"bond": "C-C", "radicals_formed": "[CH2]CCN + Clc1cc[c]cc1", "bond_dissociation_enthalpy_ev": 4.521}
{"bond": "C-H", "radicals_formed": "NCCCc1[c]cc(Cl)cc1 + [H] (hydrogen atom)", "bond_dissociation_enthalpy_ev": 4.879}
{"bond": "C-H", "radicals_formed": "NCCCc1c[c]c(Cl)cc1 + [H] (hydrogen atom)", "bond_dissociation_enthalpy_ev": 4.946}